Bond lengths and angles, computed (gas phase, atoms numbered as in the SMILES, hydrogens last):

CS(=O)(=O)[C@@H]1C[C@@H]2CCOOC[C@]21/C=N/O

| bond | length (Å) |
| --- | --- |
| C1-S2 | 1.765 |
| S2=O3 | 1.435 |
| S2=O4 | 1.435 |
| S2-C5 | 1.776 |
| C5-C6 | 1.545 |
| C6-C7 | 1.541 |
| C7-C8 | 1.511 |
| C8-C9 | 1.525 |
| C9-O10 | 1.426 |
| O10-O11 | 1.459 |
| O11-C12 | 1.423 |
| C12-C13 | 1.524 |
| C13-C14 | 1.501 |
| C14=N15 | 1.272 |
| N15-O16 | 1.400 |
| C13-C5 | 1.568 |
| C13-C7 | 1.557 |
| C1-H17 | 1.088 |
| C1-H18 | 1.087 |
| C1-H19 | 1.088 |
| C5-H20 | 1.090 |
| C6-H21 | 1.089 |
| C6-H22 | 1.086 |
| C7-H23 | 1.092 |
| C8-H24 | 1.093 |
| C8-H25 | 1.091 |
| C9-H26 | 1.091 |
| C9-H27 | 1.090 |
| C12-H28 | 1.092 |
| C12-H29 | 1.088 |
| C14-H30 | 1.086 |
| O16-H31 | 0.960 |

| angle | value (degrees) |
| --- | --- |
| C1-S2-O3 | 108.6 |
| C1-S2-O4 | 108.2 |
| C1-S2-C5 | 103.4 |
| O3-S2-O4 | 119.8 |
| O3-S2-C5 | 107.2 |
| O4-S2-C5 | 108.5 |
| S2-C5-C6 | 116.1 |
| S2-C5-C13 | 121.8 |
| C6-C5-C13 | 88.9 |
| C5-C6-C7 | 86.4 |
| C6-C7-C8 | 124.9 |
| C6-C7-C13 | 89.4 |
| C8-C7-C13 | 117.2 |
| C7-C8-C9 | 109.8 |

CS(=O)(=O)[C@@H]1C[C@@H]2CCS[C@@]2(C(=O)c2cccc(C(=O)O)c2)N1

| bond | length (Å) |
| --- | --- |
| C1-S2 | 1.764 |
| S2=O3 | 1.435 |
| S2=O4 | 1.435 |
| S2-C5 | 1.798 |
| C5-C6 | 1.557 |
| C6-C7 | 1.521 |
| C7-C8 | 1.512 |
| C8-C9 | 1.543 |
| C9-S10 | 1.852 |
| S10-C11 | 1.816 |
| C11-C12 | 1.539 |
| C12=O13 | 1.212 |
| C12-C14 | 1.497 |
| C14:C15 | 1.396 |
| C15:C16 | 1.388 |
| C16:C17 | 1.390 |
| C17:C18 | 1.394 |
| C18-C19 | 1.482 |
| C19=O20 | 1.206 |
| C19-O21 | 1.349 |
| C18:C22 | 1.393 |
| C11-N23 | 1.467 |
| N23-C5 | 1.476 |
| C11-C7 | 1.525 |
| C22:C14 | 1.391 |
| C1-H24 | 1.087 |
| C1-H25 | 1.088 |
| C1-H26 | 1.086 |
| C5-H27 | 1.090 |
| C6-H28 | 1.086 |
| C6-H29 | 1.089 |
| C7-H30 | 1.098 |
| C8-H31 | 1.089 |
| C8-H32 | 1.084 |
| C9-H33 | 1.088 |
| C9-H34 | 1.086 |
| C15-H35 | 1.080 |
| C16-H36 | 1.080 |
| C17-H37 | 1.079 |
| O21-H38 | 0.965 |
| C22-H39 | 1.079 |
| N23-H40 | 1.013 |

| angle | value (degrees) |
| --- | --- |
| C1-S2-O3 | 109.2 |
| C1-S2-O4 | 107.8 |
| C1-S2-C5 | 103.7 |
| O3-S2-O4 | 119.9 |
| O3-S2-C5 | 106.9 |
| O4-S2-C5 | 108.2 |
| S2-C5-C6 | 109.5 |
| S2-C5-N23 | 109.9 |
| C6-C5-N23 | 108.7 |
| C5-C6-C7 | 99.3 |
| C6-C7-C8 | 129.4 |
| C6-C7-C11 | 101.5 |
| C8-C7-C11 | 108.3 |
| C7-C8-C9 | 103.1 |

CS(=O)(=O)[C@@H]1C[C@H]2CCS[C@@]2(C(=O)c2cccc(C(=O)O)c2)N1

| bond | length (Å) |
| --- | --- |
| C1-S2 | 1.766 |
| S2=O3 | 1.442 |
| S2=O4 | 1.436 |
| S2-C5 | 1.816 |
| C5-C6 | 1.524 |
| C6-C7 | 1.540 |
| C7-C8 | 1.531 |
| C8-C9 | 1.522 |
| C9-S10 | 1.811 |
| S10-C11 | 1.834 |
| C11-C12 | 1.538 |
| C12=O13 | 1.216 |
| C12-C14 | 1.490 |
| C14:C15 | 1.398 |
| C15:C16 | 1.387 |
| C16:C17 | 1.391 |
| C17:C18 | 1.393 |
| C18-C19 | 1.482 |
| C19=O20 | 1.206 |
| C19-O21 | 1.348 |
| C18:C22 | 1.393 |
| C11-N23 | 1.453 |
| N23-C5 | 1.434 |
| C11-C7 | 1.560 |
| C22:C14 | 1.390 |
| C1-H24 | 1.087 |
| C1-H25 | 1.088 |
| C1-H26 | 1.087 |
| C5-H27 | 1.090 |
| C6-H28 | 1.090 |
| C6-H29 | 1.088 |
| C7-H30 | 1.087 |
| C8-H31 | 1.089 |
| C8-H32 | 1.092 |
| C9-H33 | 1.090 |
| C9-H34 | 1.087 |
| C15-H35 | 1.080 |
| C16-H36 | 1.080 |
| C17-H37 | 1.079 |
| O21-H38 | 0.965 |
| C22-H39 | 1.079 |
| N23-H40 | 1.011 |

| angle | value (degrees) |
| --- | --- |
| C1-S2-O3 | 107.7 |
| C1-S2-O4 | 108.5 |
| C1-S2-C5 | 104.5 |
| O3-S2-O4 | 119.5 |
| O3-S2-C5 | 108.3 |
| O4-S2-C5 | 107.3 |
| S2-C5-C6 | 107.7 |
| S2-C5-N23 | 116.3 |
| C6-C5-N23 | 102.6 |
| C5-C6-C7 | 104.8 |
| C6-C7-C8 | 112.7 |
| C6-C7-C11 | 104.4 |
| C8-C7-C11 | 109.3 |
| C7-C8-C9 | 107.0 |

CS(=O)(=O)[C@@H]1C[C@@H]2COC[C@@H]2O1

| bond | length (Å) |
| --- | --- |
| C1-S2 | 1.763 |
| S2=O3 | 1.437 |
| S2=O4 | 1.439 |
| S2-C5 | 1.845 |
| C5-C6 | 1.522 |
| C6-C7 | 1.530 |
| C7-C8 | 1.543 |
| C8-O9 | 1.426 |
| O9-C10 | 1.414 |
| C10-C11 | 1.513 |
| C11-O12 | 1.435 |
| O12-C5 | 1.403 |
| C11-C7 | 1.535 |
| C1-H13 | 1.086 |
| C1-H14 | 1.088 |
| C1-H15 | 1.085 |
| C5-H16 | 1.089 |
| C6-H17 | 1.087 |
| C6-H18 | 1.089 |
| C7-H19 | 1.087 |
| C8-H20 | 1.085 |
| C8-H21 | 1.094 |
| C10-H22 | 1.097 |
| C10-H23 | 1.087 |
| C11-H24 | 1.089 |

| angle | value (degrees) |
| --- | --- |
| C1-S2-O3 | 108.9 |
| C1-S2-O4 | 108.0 |
| C1-S2-C5 | 104.8 |
| O3-S2-O4 | 119.1 |
| O3-S2-C5 | 105.7 |
| O4-S2-C5 | 109.4 |
| S2-C5-C6 | 111.5 |
| S2-C5-O12 | 111.9 |
| C6-C5-O12 | 107.6 |
| C5-C6-C7 | 103.8 |
| C6-C7-C8 | 117.0 |
| C6-C7-C11 | 103.8 |
| C8-C7-C11 | 102.9 |
| C7-C8-O9 | 106.4 |

CS(=O)(=O)[C@@H]1C[C@@H]2COC[C@H]2O1

| bond | length (Å) |
| --- | --- |
| C1-S2 | 1.763 |
| S2=O3 | 1.436 |
| S2=O4 | 1.435 |
| S2-C5 | 1.801 |
| C5-C6 | 1.559 |
| C6-C7 | 1.517 |
| C7-C8 | 1.507 |
| C8-O9 | 1.450 |
| O9-C10 | 1.443 |
| C10-C11 | 1.506 |
| C11-O12 | 1.422 |
| O12-C5 | 1.425 |
| C11-C7 | 1.508 |
| C1-H13 | 1.085 |
| C1-H14 | 1.087 |
| C1-H15 | 1.086 |
| C5-H16 | 1.089 |
| C6-H17 | 1.085 |
| C6-H18 | 1.090 |
| C7-H19 | 1.094 |
| C8-H20 | 1.087 |
| C8-H21 | 1.092 |
| C10-H22 | 1.087 |
| C10-H23 | 1.093 |
| C11-H24 | 1.095 |

| angle | value (degrees) |
| --- | --- |
| C1-S2-O3 | 108.0 |
| C1-S2-O4 | 109.3 |
| C1-S2-C5 | 103.2 |
| O3-S2-O4 | 120.1 |
| O3-S2-C5 | 108.1 |
| O4-S2-C5 | 106.9 |
| S2-C5-C6 | 109.1 |
| S2-C5-O12 | 109.4 |
| C6-C5-O12 | 109.1 |
| C5-C6-C7 | 99.3 |
| C6-C7-C8 | 130.2 |
| C6-C7-C11 | 100.4 |
| C8-C7-C11 | 99.3 |
| C7-C8-O9 | 102.6 |

CS(=O)(=O)[C@@H]1C[C@@H]2Cc3c(Cl)n[nH]c3[C@@]2(Br)N1

| bond | length (Å) |
| --- | --- |
| C1-S2 | 1.762 |
| S2=O3 | 1.438 |
| S2=O4 | 1.433 |
| S2-C5 | 1.804 |
| C5-C6 | 1.550 |
| C6-C7 | 1.521 |
| C7-C8 | 1.537 |
| C8-C9 | 1.509 |
| C9:C10 | 1.403 |
| C10-Cl11 | 1.706 |
| C10:N12 | 1.330 |
| N12:N13 | 1.352 |
| N13:C14 | 1.343 |
| C14-C15 | 1.475 |
| C15-Br16 | 2.120 |
| C15-N17 | 1.385 |
| N17-C5 | 1.471 |
| C15-C7 | 1.529 |
| C14:C9 | 1.379 |
| C1-H18 | 1.086 |
| C1-H19 | 1.086 |
| C1-H20 | 1.088 |
| C5-H21 | 1.093 |
| C6-H22 | 1.086 |
| C6-H23 | 1.088 |
| C7-H24 | 1.096 |
| C8-H25 | 1.087 |
| C8-H26 | 1.091 |
| N13-H27 | 1.003 |
| N17-H28 | 1.010 |

| angle | value (degrees) |
| --- | --- |
| C1-S2-O3 | 107.7 |
| C1-S2-O4 | 107.9 |
| C1-S2-C5 | 109.1 |
| O3-S2-O4 | 120.7 |
| O3-S2-C5 | 105.4 |
| O4-S2-C5 | 105.6 |
| S2-C5-C6 | 117.1 |
| S2-C5-N17 | 113.1 |
| C6-C5-N17 | 106.7 |
| C5-C6-C7 | 98.7 |
| C6-C7-C8 | 132.2 |
| C6-C7-C15 | 101.7 |
| C8-C7-C15 | 105.9 |
| C7-C8-C9 | 97.8 |